**Computed conformers (isolated molecules, atoms numbered as in the SMILES, hydrogens last, from a machine-learned potential, ±0.4 kJ/mol)**

C=CCCC(=O)/N=C\NC(C)=O:

conformer: shape | relative energy (kJ/mol)
1: C1-C2-C3-C4 118°; C2-C3-C4-C5 70°; C3-C4-C5-O6 7°; C4-C5-N7-C8 178°; N7-C8-N9-C10 -179°; hydrogen bond N9-H···O6 1.86 Å | 0.00
2: C1-C2-C3-C4 -115°; C2-C3-C4-C5 59°; C3-C4-C5-O6 -122°; C4-C5-N7-C8 -169°; N7-C8-N9-C10 177°; hydrogen bond N9-H···O6 1.87 Å | 0.02
3: C1-C2-C3-C4 -118°; C2-C3-C4-C5 -179°; C3-C4-C5-O6 2°; C4-C5-N7-C8 177°; N7-C8-N9-C10 -178°; hydrogen bond N9-H···O6 1.86 Å | 0.23
4: C1-C2-C3-C4 0°; C2-C3-C4-C5 179°; C3-C4-C5-O6 1°; C4-C5-N7-C8 -180°; N7-C8-N9-C10 180°; hydrogen bond N9-H···O6 1.86 Å | 0.68
5: C1-C2-C3-C4 4°; C2-C3-C4-C5 66°; C3-C4-C5-O6 -129°; C4-C5-N7-C8 -174°; N7-C8-N9-C10 178°; hydrogen bond N9-H···O6 1.86 Å | 1.18

C=CCCC(=O)/N=C\[S@](C)=O:

1: C1-C2-C3-C4 -122°; C2-C3-C4-C5 59°; C3-C4-C5-O6 -137°; C4-C5-N7-C8 -130°; N7-C8-S9-C10 -101° | 0.00
2: C1-C2-C3-C4 7°; C2-C3-C4-C5 63°; C3-C4-C5-O6 -144°; C4-C5-N7-C8 -134°; N7-C8-S9-C10 -99° | 2.17
3: C1-C2-C3-C4 -118°; C2-C3-C4-C5 -69°; C3-C4-C5-O6 -15°; C4-C5-N7-C8 -116°; N7-C8-S9-C10 -94° | 2.66
4: C1-C2-C3-C4 117°; C2-C3-C4-C5 177°; C3-C4-C5-O6 -6°; C4-C5-N7-C8 -111°; N7-C8-S9-C10 -93° | 3.43
5: C1-C2-C3-C4 -119°; C2-C3-C4-C5 -178°; C3-C4-C5-O6 -6°; C4-C5-N7-C8 -110°; N7-C8-S9-C10 -93° | 3.56